**Binding of pairs of molecules (computed, isolated molecules, best geometry found, against the relaxed molecules far apart, ±0.004 eV)**

pair: energy gained on contact (eV)
C=C=CO with CO (methanol): 0.371
[F-] (fluoride) with C=C (ethylene): 0.481
c1cc[nH]c1 (pyrrole) with CP (methylphosphine): 0.194
C[N+](=O)[O-] (nitromethane) with O=C=O (carbon dioxide): 0.134